**Calculated reaction enthalpies from bond strengths (isolated molecules, 298.15 K, bond dissociation enthalpies in kJ/mol, ±2 kJ/mol)**

CC(=O)c1nc(C(C)C)cs1 + bromine (BrBr) -> CC(=O)Br + CC(C)c1csc(Br)n1; broken C-C in CC(=O)c1nc(C(C)C)cs1 410.3, Br-Br in bromine (BrBr) 192.5; formed C-Br in CC(=O)Br 290.0, C-Br in CC(C)c1csc(Br)n1 327.6; ΔH 602.8 - 617.6 = -14.8 kJ/mol